Conformers (computed, gas phase, atoms numbered as in the SMILES, hydrogens last, ±0.1 kcal/mol):

O=C(/C=C/[C@H](O)Cl)CF

| conformer | shape | ΔE (kcal/mol) |
| --- | --- | --- |
| 1 | O1-C2-C3-C4 3°; C3-C4-C5-O6 1°; C4-C5-O6-H13 179°; O1-C2-C8-F9 178° | 0.00 |
| 2 | O1-C2-C3-C4 3°; C3-C4-C5-O6 -130°; C4-C5-O6-H13 -179°; O1-C2-C8-F9 -180° | 0.57 |
| 3 | O1-C2-C3-C4 -168°; C3-C4-C5-O6 0°; C4-C5-O6-H13 178°; O1-C2-C8-F9 -146° | 1.13 |
| 4 | O1-C2-C3-C4 3°; C3-C4-C5-O6 2°; C4-C5-O6-H13 179°; O1-C2-C8-F9 -1° | 1.33 |
| 5 | O1-C2-C3-C4 -179°; C3-C4-C5-O6 -130°; C4-C5-O6-H13 -179°; O1-C2-C8-F9 0° | 2.15 |

15
O=C(/C=C/[C@H](O)Cl)CF conformer 1, 0.00 kcal/mol
O 0.9260 1.1995 -1.9149
C 0.7345 0.0965 -1.4474
C 0.1382 -0.1337 -0.1105
C -0.2747 0.9140 0.6051
C -0.8918 0.7975 1.9523
O -0.9601 -0.5219 2.3461
Cl -2.5514 1.5398 1.8684
C 1.1208 -1.1047 -2.2880
F 0.8936 -2.2993 -1.6358
H 0.0392 -1.1438 0.2545
H -0.1712 1.9152 0.2075
H -0.3730 1.4232 2.6776
H -1.3435 -0.5608 3.2251
H 2.1789 -1.0336 -2.5346
H 0.5345 -1.0879 -3.2054

15
O=C(/C=C/[C@H](O)Cl)CF conformer 2, 0.57 kcal/mol
O -2.2626 0.7780 0.1270
C -1.2993 0.7961 -0.6087
C 0.0086 0.1946 -0.2560
C 0.1511 -0.4615 0.8973
C 1.4358 -1.0829 1.3093
O 1.1942 -2.3910 1.6847
Cl 2.0994 -0.1292 2.7063
C -1.4485 1.4652 -1.9610
F -0.2853 1.4115 -2.7038
H 0.8255 0.2979 -0.9557
H -0.6806 -0.5623 1.5836
H 2.1992 -0.9962 0.5388
H 2.0229 -2.7914 1.9605
H -1.7196 2.5085 -1.8088
H -2.2409 0.9627 -2.5133

15
O=C(/C=C/[C@H](O)Cl)CF conformer 3, 1.13 kcal/mol
O 0.8321 0.7487 -2.6646
C 0.1202 0.6515 -1.6850
C 0.6615 0.1404 -0.4121
C -0.0837 -0.2161 0.6375
C 0.4965 -0.7979 1.8796
O 1.8666 -0.8978 1.7822
Cl -0.2628 -2.4338 2.1295
C -1.3507 1.0010 -1.8426
F -1.8930 1.5723 -0.7049
H 1.7345 0.0109 -0.3978
H -1.1572 -0.1004 0.6444
H 0.1791 -0.2370 2.7579
H 2.2103 -1.2403 2.6106
H -1.9128 0.0936 -2.0697
H -1.4406 1.7046 -2.6653

15
O=C(/C=C/[C@H](O)Cl)CF conformer 4, 1.33 kcal/mol
O 2.1816 1.1281 0.2098
C 1.5399 0.1641 0.5533
C 0.1213 -0.0589 0.1680
C -0.4912 0.7976 -0.6490
C -1.9032 0.6477 -1.0898
O -2.4807 -0.4610 -0.5049
Cl -1.9084 0.5026 -2.9018
C 2.1254 -0.9271 1.4234
F 3.4296 -0.6758 1.7332
H -0.3997 -0.9256 0.5529
H 0.0483 1.6540 -1.0320
H -2.4713 1.5586 -0.9060
H -3.3923 -0.5228 -0.7999
H 2.0572 -1.8821 0.8971
H 1.5437 -0.9995 2.3458

O=C(/C=C\[C@H](O)Cl)CF

| conformer | shape | ΔE (kcal/mol) |
| --- | --- | --- |
| 1 | O1-C2-C3-C4 4°; C3-C4-C5-O6 26°; C4-C5-O6-H13 -46°; O1-C2-C8-F9 -173°; hydrogen bond O6-H···O1 1.71 Å | 0.00 |
| 2 | O1-C2-C3-C4 0°; C3-C4-C5-O6 29°; C4-C5-O6-H13 -46°; O1-C2-C8-F9 0°; hydrogen bond O6-H···O1 1.71 Å | 1.33 |
| 3 | O1-C2-C3-C4 -7°; C3-C4-C5-O6 -146°; C4-C5-O6-H13 177°; O1-C2-C8-F9 -179° | 1.61 |
| 4 | O1-C2-C3-C4 17°; C3-C4-C5-O6 -79°; C4-C5-O6-H13 79°; O1-C2-C8-F9 -178°; hydrogen bond O6-H···O1 2.06 Å | 2.85 |

15
O=C(/C=C\[C@H](O)Cl)CF conformer 1, 0.00 kcal/mol
O 1.2674 -0.5716 0.8553
C 0.3715 0.2489 0.9780
C -0.6405 0.5770 -0.0349
C -0.8216 0.0049 -1.2378
C -0.1354 -1.1545 -1.8953
O 0.4283 -2.1080 -1.1152
Cl 1.0856 -0.3557 -3.0233
C 0.3492 1.0243 2.2802
F -0.7743 1.8103 2.4135
H -1.2820 1.4075 0.2198
H -1.5804 0.4494 -1.8709
H -0.8216 -1.6420 -2.5801
H 0.9370 -1.6676 -0.4086
H 0.3856 0.3137 3.1035
H 1.2311 1.6634 2.3158

15
O=C(/C=C\[C@H](O)Cl)CF conformer 2, 1.33 kcal/mol
O 1.5013 0.5347 -0.4168
C 0.3466 0.6911 -0.7600
C -0.8340 0.0536 -0.1461
C -0.8815 -0.8030 0.8863
C 0.2116 -1.3386 1.7634
O 1.3064 -0.5705 1.9772
Cl 0.6260 -2.9662 1.0035
C 0.0052 1.5929 -1.9263
F 1.1247 2.1510 -2.4651
H -1.7754 0.2837 -0.6314
H -1.8547 -1.2087 1.1355
H -0.1997 -1.6157 2.7284
H 1.6009 -0.2016 1.1225
H -0.5144 1.0122 -2.6919
H -0.6628 2.3850 -1.5793

15
O=C(/C=C\[C@H](O)Cl)CF conformer 3, 1.61 kcal/mol
O 0.6259 1.1214 -1.0669
C 1.1268 0.2536 -0.3788
C 0.3649 -0.7447 0.3978
C -0.9663 -0.7336 0.5470
C -1.9223 0.2611 -0.0146
O -2.9520 0.4026 0.9008
Cl -2.5476 -0.4115 -1.5844
C 2.6427 0.2045 -0.3201
F 3.1144 -0.8294 0.4626
H 0.9379 -1.5243 0.8760
H -1.4444 -1.5082 1.1340
H -1.4553 1.1976 -0.2934
H -3.5523 1.0812 0.5821
H 3.0024 1.1470 0.0900
H 3.0252 0.0827 -1.3321

15
O=C(/C=C\[C@H](O)Cl)CF conformer 4, 2.85 kcal/mol
O -1.1692 0.6814 0.7028
C -1.0048 -0.1720 -0.1544
C 0.2832 -0.4346 -0.8154
C 1.4572 -0.0126 -0.3223
C 1.6061 0.7447 0.9719
O 1.2759 2.0934 0.8332
Cl 3.3004 0.6566 1.5021
C -2.2143 -0.9864 -0.5634
F -1.9042 -1.9513 -1.4967
H 0.2574 -1.0022 -1.7332
H 2.3666 -0.2160 -0.8718
H 1.0210 0.2761 1.7610
H 0.3094 2.1073 0.8473
H -2.6227 -1.4686 0.3234
H -2.9621 -0.3158 -0.9846

O[C@H](c1cncc2ncc3ccccc3c12)[C@H]1CCS1

| conformer | shape | ΔE (kcal/mol) |
| --- | --- | --- |
| 1 | H21-O1-C2-C3 83°; O1-C2-C3-C4 -106°; O1-C2-C17-C18 -57° | 0.00 |
| 2 | H21-O1-C2-C3 74°; O1-C2-C3-C4 -105°; O1-C2-C17-C18 -57° | 0.10 |
| 3 | H21-O1-C2-C3 84°; O1-C2-C3-C4 -19°; O1-C2-C17-C18 -55° | 0.72 |
| 4 | H21-O1-C2-C3 179°; O1-C2-C3-C4 -94°; O1-C2-C17-C18 -163° | 0.90 |
| 5 | H21-O1-C2-C3 78°; O1-C2-C3-C4 -15°; O1-C2-C17-C18 -56° | 0.91 |

CS(=O)(=O)[C@H]1CCC[C@H](Cl)C1

| conformer | shape | ΔE (kcal/mol) |
| --- | --- | --- |
| 1 | C1-S2-C5-C6 64°; S2 on C5 equatorial; Cl10 on C9 axial | 0.00 |
| 2 | C1-S2-C5-C6 -62°; S2 on C5 equatorial; Cl10 on C9 axial | 0.96 |
| 3 | C1-S2-C5-C6 62°; S2 on C5 axial; Cl10 on C9 equatorial | 1.69 |
| 4 | C1-S2-C5-C6 -81°; S2 on C5 axial; Cl10 on C9 equatorial | 4.57 |
| 5 | C1-S2-C5-C6 68° | 5.43 |

CS(=O)(=O)[C@H]1CCC[C@@H](Cl)C1

| conformer | shape | ΔE (kcal/mol) |
| --- | --- | --- |
| 1 | C1-S2-C5-C6 176°; S2 on C5 equatorial; Cl10 on C9 equatorial | 0.00 |
| 2 | C1-S2-C5-C6 -65°; S2 on C5 equatorial; Cl10 on C9 equatorial | 0.26 |
| 3 | C1-S2-C5-C6 62°; S2 on C5 equatorial; Cl10 on C9 equatorial | 0.27 |
| 4 | C1-S2-C5-C6 178° | 5.57 |
| 5 | C1-S2-C5-C6 -56° | 5.85 |

Nc1nnc2c(c1C=O)CCC2

| conformer | shape | ΔE (kcal/mol) |
| --- | --- | --- |
| 1 | H13-N1-C2-N3 6°; C6-C7-C8-O9 -179°; hydrogen bond N1-H···O9 2.00 Å | 0.00 |
| 2 | H13-N1-C2-N3 -142°; C6-C7-C8-O9 14° | 4.29 |